Reaction thermochemistry (computed, gas phase, 298.15 K, ±0.8 kcal/mol)

reaction,type,reaction enthalpy (kcal/mol),ΔG (kcal/mol),log10 K
OCc1cc(Cc2ccccc2)no1 + chlorine (ClCl) ⇌ OCc1onc(Cc2ccccc2)c1Cl + hydrogen chloride (Cl),chlorination of the aromatic ring,-25.7,-24.9,18.3
OCc1cc(Cc2ccccc2)no1 + methane (C) ⇌ Cc1cc(CO)on1 + toluene (Cc1ccccc1),exchange of groups with methane,2.4,-0.9,0.7
OCc1cc(Cc2ccccc2)on1 + chlorine (ClCl) ⇌ OCc1cc(C(Cl)c2ccccc2)on1 + hydrogen chloride (Cl),chlorination of a saturated carbon,-25.6,-24.8,18.2
OCc1cc(Cc2ccccc2)on1 + chlorine (ClCl) ⇌ OCc1cc(Cc2ccc(Cl)cc2)on1 + hydrogen chloride (Cl),chlorination of the aromatic ring,-29.1,-28.4,20.8
OCc1cc(Cl)on1 + chlorine (ClCl) ⇌ OCc1noc(Cl)c1Cl + hydrogen chloride (Cl),chlorination of the aromatic ring,-23.9,-23.6,17.3
OCc1cc(F)no1 + chlorine (ClCl) ⇌ OCc1onc(F)c1Cl + hydrogen chloride (Cl),chlorination of the aromatic ring,-23.4,-22.8,16.7
OCc1cc(F)no1 ⇌ O=Cc1cc(F)no1 + hydrogen ([H][H]),loss of hydrogen from the alcohol,18.5,10.4,-7.7